Computed vibrations (gas phase, harmonic)

CO[C@H]1CC[C@H](C(C)=O)[C@@]1(CO)C(F)F, C10H16F2O3:

Frequencies (harmonic, cm-1): 45, 63, 75, 100, 108, 136, 137, 145, 165, 180, 207, 239, 267, 282, 296, 332, 358, 365, 398, 424, 506, 522, 571, 605, 633, 676, 753, 794, 827, 878, 925, 935, 955, 987, 997, 1041, 1048, 1060, 1084, 1095, 1109, 1133, 1145, 1154, 1182, 1188, 1192, 1217, 1242, 1257, 1274, 1302, 1336, 1349, 1361, 1374, 1387, 1390, 1400, 1407, 1419, 1444, 1473, 1481, 1487, 1488, 1502, 1506, 1516, 1520, 1769, 3008, 3042, 3058, 3066, 3066, 3067, 3075, 3080, 3112, 3117, 3130, 3141, 3141, 3148, 3166, 3844
Zero-point energy: 162.2 kcal/mol
Entropy at 298.15 K (vibrations below 60 cm^-1 counted as 60): 527.4 J/(mol K)
Rotational constants (GHz): 0.737, 0.533, 0.457

C=C(C)/C=C\[C@H](O)COC, C8H14O2:

Frequencies (harmonic, cm-1): 33, 56, 95, 106, 157, 182, 239, 251, 280, 293, 355, 397, 407, 438, 472, 522, 580, 702, 721, 797, 807, 912, 915, 977, 996, 1008, 1030, 1066, 1075, 1104, 1122, 1172, 1188, 1228, 1239, 1273, 1285, 1346, 1358, 1388, 1408, 1426, 1440, 1477, 1480, 1495, 1501, 1507, 1510, 1521, 1652, 1699, 2990, 3003, 3036, 3040, 3062, 3087, 3107, 3128, 3142, 3142, 3148, 3165, 3239, 3807
Zero-point energy: 131.2 kcal/mol
Entropy at 298.15 K (vibrations below 60 cm^-1 counted as 60): 445.3 J/(mol K)
Rotational constants (GHz): 2.277, 0.634, 0.558

CCO[C@]12CCC[C@]1(F)N[C@H](C(C)(C)C)CCN2, C14H27FN2O:

Frequencies (harmonic, cm-1): 47, 52, 64, 78, 105, 130, 134, 154, 203, 208, 228, 235, 256, 257, 277, 286, 298, 318, 330, 356, 362, 379, 386, 402, 434, 459, 482, 501, 538, 546, 585, 655, 699, 710, 746, 762, 776, 802, 818, 831, 856, 867, 896, 932, 949, 953, 954, 962, 972, 984, 1026, 1038, 1046, 1052, 1076, 1090, 1114, 1118, 1135, 1152, 1161, 1188, 1199, 1213, 1234, 1238, 1251, 1258, 1276, 1277, 1291, 1294, 1306, 1307, 1338, 1349, 1353, 1375, 1394, 1399, 1401, 1402, 1409, 1418, 1428, 1431, 1476, 1478, 1488, 1490, 1492, 1494, 1496, 1499, 1505, 1508, 1510, 1512, 1516, 1526, 1538, 1544, 2965, 3013, 3020, 3022, 3029, 3033, 3045, 3059, 3068, 3069, 3069, 3077, 3086, 3095, 3099, 3103, 3106, 3112, 3116, 3117, 3122, 3125, 3130, 3134, 3140, 3561, 3572
Zero-point energy: 255.0 kcal/mol
Entropy at 298.15 K (vibrations below 60 cm^-1 counted as 60): 576.8 J/(mol K)
Rotational constants (GHz): 0.638, 0.326, 0.273